## Calculated vibrations of O=C1N[C@@H](CO)[C@H]1c1ccc(C(F)(F)F)cc1, C11H10F3NO2 (isolated molecules, harmonic)

Vibrational wavenumbers, cm⁻¹: 3, 30, 41, 57, 95, 108, 126, 177, 206, 250, 257, 280, 326, 381, 404, 413, 417, 460, 476, 514, 540, 585, 599, 636, 645, 710, 742, 769, 793, 814, 856, 869, 896, 957, 979, 996, 998, 1039, 1072, 1077, 1093, 1123, 1130, 1160, 1179, 1201, 1205, 1212, 1219, 1237, 1272, 1296, 1324, 1342, 1353, 1360, 1387, 1393, 1446, 1469, 1516, 1561, 1626, 1669, 1849, 3014, 3060, 3080, 3091, 3174, 3198, 3206, 3216, 3630, 3860
Zero-point energy: 5.440 eV
Entropy at 298.15 K (vibrations below 60 cm^-1 counted as 60): 524.0 J/(mol K)
Rotational constants (GHz): 0.956, 0.222, 0.203